# Enthalpies of homolysis (computed, isolated molecules, 298.15 K, some bonds left out, machine-learned potential, ±2 kJ/mol)

## CS(=O)(=O)c1cc2cccc(C3CC3)c2[nH]1

bond: radicals formed, enthalpy of homolysis (kJ/mol)
C-S: methyl radical ([CH3]) + O=[S](=O)c1cc2cccc(C3CC3)c2[nH]1, 302
C-S: C[S](=O)=O + [c]1cc2cccc(C3CC3)c2[nH]1, 374
N-H: CS(=O)(=O)C1=Cc2cccc(C3CC3)c2[N]1 + hydrogen atom ([H]), 387
C-H: CS(=O)(=O)c1cc2cccc([C]3CC3)c2[nH]1 + hydrogen atom ([H]), 402
C-H: [CH2]S(=O)(=O)c1cc2cccc(C3CC3)c2[nH]1 + hydrogen atom ([H]), 433
C-H: CS(=O)(=O)c1cc2cccc(C3[CH]C3)c2[nH]1 + hydrogen atom ([H]), 457
C-H: CS(=O)(=O)c1cc2c[c]cc(C3CC3)c2[nH]1 + hydrogen atom ([H]), 473
C-H: CS(=O)(=O)c1cc2cc[c]c(C3CC3)c2[nH]1 + hydrogen atom ([H]), 474
C-H: CS(=O)(=O)c1cc2[c]ccc(C3CC3)c2[nH]1 + hydrogen atom ([H]), 476
C-C: CS(=O)(=O)c1cc2ccc[c]c2[nH]1 + [CH]1CC1, 481
C-H: CS(=O)(=O)c1[c]c2cccc(C3CC3)c2[nH]1 + hydrogen atom ([H]), 506

## C#Cc1csc(N(C)C)n1

C-H: C#Cc1csc(N([CH2])C)n1 + hydrogen atom ([H]), 382
C-N: C#Cc1cs[c]n1 + C[N]C, 419
C-H: C#Cc1[c]sc(N(C)C)n1 + hydrogen atom ([H]), 499
C-H: [C]#Cc1csc(N(C)C)n1 + hydrogen atom ([H]), 533
C-C: [C]#C + CN(C)c1n[c]cs1, 586